# Bond dissociation enthalpy by substituent (calculated, isolated molecules, 298.15 K, machine-learned potential, ±0.02 eV)

substituent: molecule | product | bond dissociation enthalpy (eV)
- dimethylamino: CN(C)c1ccc(F)s1 | CN(C)c1c[c]c(F)s1 + [H] | 5.084
- tert-butyl: CC(C)(C)c1ccc(F)s1 | CC(C)(C)c1c[c]c(F)s1 + [H] | 5.094
- benzyl: Fc1ccc(Cc2ccccc2)s1 | Fc1[c]cc(Cc2ccccc2)s1 + [H] | 5.097
- acetamido: CC(=O)Nc1ccc(F)s1 | CC(=O)Nc1c[c]c(F)s1 + [H] | 5.104
- carbamoyl: NC(=O)c1ccc(F)s1 | NC(=O)c1c[c]c(F)s1 + [H] | 5.108
- hydroxymethyl: OCc1ccc(F)s1 | OCc1c[c]c(F)s1 + [H] | 5.109
- formyl: O=Cc1ccc(F)s1 | O=Cc1c[c]c(F)s1 + [H] | 5.120
- methoxycarbonyl: COC(=O)c1ccc(F)s1 | COC(=O)c1c[c]c(F)s1 + [H] | 5.123

- hydroxy: CC(CCO)OS(=O)(=O)O | C[C](CCO)OS(=O)(=O)O + [H] | 4.224
- methylsulfonyl: CC(CCS(C)(=O)=O)OS(=O)(=O)O | C[C](CCS(C)(=O)=O)OS(=O)(=O)O + [H] | 4.229
- acetyl: CC(=O)CCC(C)OS(=O)(=O)O | C[C](CCC(C)=O)OS(=O)(=O)O + [H] | 4.256
- nitro: CC(CC[N+](=O)[O-])OS(=O)(=O)O | C[C](CC[N+](=O)[O-])OS(=O)(=O)O + [H] | 4.263
- methoxy: COCCC(C)OS(=O)(=O)O | COCC[C](C)OS(=O)(=O)O + [H] | 4.291
- vinyl: C=CCCC(C)OS(=O)(=O)O | C=CCC[C](C)OS(=O)(=O)O + [H] | 4.318
- carboxy: CC(CCC(=O)O)OS(=O)(=O)O | C[C](CCC(=O)O)OS(=O)(=O)O + [H] | 4.322
- H: CCC(C)OS(=O)(=O)O | CC[C](C)OS(=O)(=O)O + [H] | 4.338

- formyl: CC(CCC=O)C(F)(F)F | [CH2]C(C)C(F)(F)F + [CH2]C=O | 3.602
- amino: CC(CCN)C(F)(F)F | [CH2]C(C)C(F)(F)F + [CH2]N | 3.612
- mercapto: CC(CCS)C(F)(F)F | [CH2]C(C)C(F)(F)F + [CH2]S | 3.620
- acetamido: CC(=O)NCCC(C)C(F)(F)F | [CH2]NC(C)=O + [CH2]C(C)C(F)(F)F | 3.650
- carboxy: CC(CCC(=O)O)C(F)(F)F | [CH2]C(C)C(F)(F)F + [CH2]C(=O)O | 3.747
- hydroxy: CC(CCO)C(F)(F)F | [CH2]C(C)C(F)(F)F + [CH2]O | 3.788
- ethyl: CCCCC(C)C(F)(F)F | [CH2]CC + [CH2]C(C)C(F)(F)F | 3.886
- acetoxy: CC(=O)OCCC(C)C(F)(F)F | [CH2]OC(C)=O + [CH2]C(C)C(F)(F)F | 3.904